## Calculated geometry (gas phase, Å, at the energy minimum)

### C=C[C@@H](CCl)O/C=C\c1ccc(N)cc1, C12H14ClNO

Rotational constants (GHz): 1.177, 0.201, 0.187

29
C=C[C@@H](CCl)O/C=C\c1ccc(N)cc1 C12H14ClNO
H 4.8300 0.5861 -2.0683
H -4.2182 -2.0878 -0.1455
C 1.5784 2.5285 0.2167
C 1.3535 0.1875 -0.2228
H -0.8145 2.4386 1.2610
C 2.8396 2.5271 -0.3566
H -2.1484 -0.1757 -1.3652
H -2.3747 0.7203 1.6064
H -2.8981 -1.3866 1.8798
C 2.6139 0.1819 -0.8011
C 0.8033 1.3655 0.3018
H -1.3413 -3.3683 0.1713
C -1.8097 -3.0483 1.0973
H -1.0914 -3.0786 1.9101
H 3.0176 -0.7425 -1.1948
C -2.3709 -1.6414 0.9532
H 3.4158 3.4427 -0.3990
C -3.3049 -1.5104 -0.2142
C -1.4231 0.4958 1.1406
H 4.9850 2.2100 -1.7619
O -1.2241 -0.8158 0.8208
Cl -3.1062 -4.2065 1.4806
C -0.5158 1.4552 0.9215
H 0.7898 -0.7306 -0.1771
N 4.6707 1.3241 -1.4028
H -3.7588 -0.7145 -2.1013
H 1.1809 3.4550 0.6111
C -3.0543 -0.7599 -1.2842
C 3.3760 1.3489 -0.8773

### C=C[C@@H](CCl)O/C=C\c1ccc(OC)cc1, C13H15ClO2

Rotational constants (GHz): 1.125, 0.160, 0.143

31
C=C[C@@H](CCl)O/C=C\c1ccc(OC)cc1 C13H15ClO2
C 5.1468 0.3359 -2.7491
H -2.6248 -1.5119 2.9624
H -1.4287 -1.1502 -1.9727
H -1.4662 2.1035 2.5746
C 1.0857 -0.5823 -2.3801
C -4.5886 -1.0654 2.3518
C 0.4185 -0.3499 -1.1769
H -1.3502 0.6887 3.6423
H 6.1715 0.6559 -2.5932
H -5.2515 -0.3679 1.8568
O -1.5301 0.1028 1.0880
C 2.4374 -0.2938 -2.5472
Cl -3.2699 1.9743 4.0728
C -1.8712 -0.4743 -0.0995
O 4.4761 0.5626 -1.5261
H 0.6896 0.3755 0.8325
C -3.2874 -0.8124 2.4645
C 2.5104 0.4759 -0.2672
H 5.1325 -0.7219 -3.0171
H -5.0261 -1.9646 2.7600
C -2.0162 1.2817 3.0216
H 2.9062 -0.4875 -3.4994
C -1.0021 -0.6783 -1.0973
H 0.5360 -0.9987 -3.2146
C 3.1553 0.2406 -1.4827
H 3.0867 0.8869 0.5494
C -2.6389 0.4250 1.9335
H -2.9057 -0.7801 -0.1896
H 4.7028 0.9197 -3.5573
C 1.1673 0.1873 -0.1153
H -3.3650 1.0227 1.3752

### C=C[C@@H](CCl)O/C=C/c1ccc([N+](=O)[O-])cc1, C12H12ClNO3

Rotational constants (GHz): 1.393, 0.123, 0.121

29
C=C[C@@H](CCl)O/C=C/c1ccc([N+](=O)[O-])cc1 C12H12ClNO3
C -0.0014 0.2688 0.0397
Cl 2.0478 5.0275 1.5776
C 3.0751 0.7530 1.5798
C 1.6419 2.5387 0.5633
H -2.6039 -3.3556 1.2549
C -2.2477 -2.7059 0.4714
N -3.5617 -4.0317 -1.1260
C -2.6509 -2.9220 -0.8366
H 2.2977 2.3846 2.6472
H 3.2961 3.8064 0.0006
H 3.1531 0.2289 0.6380
C -1.3739 -1.0563 -1.5986
C 0.8496 0.7967 -0.8500
H 1.7157 4.3219 -0.6358
H 0.9284 0.4267 -1.8627
H 0.0150 0.5937 1.0707
C -2.2290 -2.1092 -1.8787
C -1.3883 -1.6502 0.7333
H -1.0600 -1.4713 1.7481
H -1.0736 -0.3980 -2.4012
C 2.3673 1.8727 1.6960
H -2.5841 -2.2989 -2.8791
O 1.7268 1.8076 -0.6547
O -3.9017 -4.7452 -0.1930
C 2.2359 3.8973 0.2163
C -0.9251 -0.8173 -0.2925
H 0.5879 2.6802 0.8234
H 3.5900 0.3363 2.4324
O -3.9268 -4.1794 -2.2838

### C=C[C@@H](CF)O/C=C/Br, C6H8BrFO

Rotational constants (GHz): 2.093, 0.424, 0.372

17
C=C[C@@H](CF)O/C=C/Br C6H8BrFO
C -1.9457 -0.6705 -1.0202
F 2.6767 -0.2021 -1.3277
H 2.4932 1.0345 0.2455
C 0.6446 0.0211 -0.1278
Br -3.6043 -1.2223 -1.7182
C -0.4555 1.6481 1.4117
H -0.5380 2.3790 0.6172
C 2.1550 0.0506 -0.0757
O 0.2968 -1.3229 -0.4417
C 0.0712 0.4462 1.1917
H 2.5228 -0.7140 0.6083
H 0.3080 0.6832 -0.9316
C -0.9565 -1.5554 -0.8961
H -0.8185 1.9338 2.3875
H -1.0845 -2.5916 -1.1721
H 0.1404 -0.2842 1.9895
H -1.9057 0.3666 -0.7404

### C=C[C@@H](CF)O/C=C\C(C)(C)C, C10H17FO

Rotational constants (GHz): 1.428, 0.490, 0.410

29
C=C[C@@H](CF)O/C=C\C(C)(C)C C10H17FO
H 0.6839 -1.2293 -3.1202
H 0.4521 -1.5040 -1.3869
H 1.7382 1.9081 -0.5448
C -0.4210 -0.9044 2.0381
H 0.5623 -1.1051 2.4751
H 0.2281 0.2118 4.4499
H -2.0862 -2.0568 1.3351
H -1.4036 -2.6068 2.8911
C 1.3406 1.4064 -3.0164
C -0.7363 0.5151 4.0636
C -1.1838 0.0583 2.8962
H 0.9927 1.0396 1.5262
C -1.1695 -2.2082 1.9051
H 1.0517 1.0781 -4.0154
H -1.2005 0.4390 -3.1324
C -0.9016 0.7734 -2.1373
H 2.4210 1.2906 -2.9198
C 0.9669 -0.8889 -2.1223
O -0.2656 -0.4023 0.7149
C 1.0359 1.0851 -0.5886
C 0.6078 0.5906 -1.9531
F -0.3945 -3.1347 1.2350
H -1.3183 1.2002 4.6621
H 1.1020 2.4672 -2.9254
H 2.0401 -1.0391 -2.0027
H -1.4540 0.1957 -1.3986
C 0.6349 0.6183 0.5945
H -2.1440 0.3794 2.5082
H -1.1790 1.8227 -2.0313

### C=C[C@@H](CF)O/C=C/C(N)=O, C7H10FNO2

Rotational constants (GHz): 2.208, 0.508, 0.436

21
C=C[C@@H](CF)O/C=C/C(N)=O C7H10FNO2
H 2.2067 -1.2505 -0.6479
O 0.4245 -1.5488 0.2349
H -1.8827 -1.2574 -1.0894
C 1.2952 0.6188 -0.3804
H -2.2073 -1.6250 2.2197
H -0.6231 -2.4494 2.3324
O 3.4730 0.7240 -1.3433
C -0.7650 -0.9775 0.7783
C 1.3399 -0.7162 -0.2852
H -0.5011 -0.1327 1.4242
H 1.4457 3.0963 -0.9721
H -3.0544 0.8980 -1.0487
H -2.1708 1.3531 0.5076
H 0.4467 1.2037 -0.0626
C -1.7085 -0.5378 -0.3003
H 3.0516 3.1413 -1.5866
F -1.8595 -3.0850 0.8859
C -1.3754 -2.0462 1.6565
N 2.3429 2.6598 -1.0636
C 2.4639 1.3000 -0.9775
C -2.3424 0.6317 -0.2820